## Calculated electron affinities of radicals (gas phase, 298.15 K, ±0.5 kcal/mol)

| radical | anion | electron affinity (kcal/mol) |
| --- | --- | --- |
| [NH]CCOC(=O)c1cccc(C2CC2)c1 | [NH-]CCOC(=O)c1cccc(C2CC2)c1 | 25.1 |
| C#CC[CH]S(C)=O | C#CC[CH-]S(C)=O | 40.2 |
| C#CCCS([CH2])=O | C#CCCS([CH2-])=O | 44.8 |
| C#CCNC(=O)[CH]S | C#CCNC(=O)[CH-]S | 45.3 |
| C=COC(=O)[CH]c1ccc(C)cc1 | C=COC(=O)[CH-]c1ccc(C)cc1 | 50.8 |
| C#CCNC(=O)C[S] | C#CCNC(=O)C[S-] | 62.1 |
| C#CC[N]C(=O)CS | C#CC[N-]C(=O)CS | 76.6 |
| [C]#CCCS(C)=O | [C-]#CCCS(C)=O | 78.6 |
| [C]#CCNC(=O)CS | [C-]#CCNC(=O)CS | 79.6 |